Calculated bonds broken and formed (isolated molecules, 298.15 K, bond dissociation enthalpies in kJ/mol, from a machine-learned potential, ±2 kJ/mol)

C1CNN=N1 + CCl -> C + ClC1CNN=N1
Broken: H-C in C1CNN=N1 346, C-Cl in CCl 350
Formed: H-C in C 438, C-Cl in ClC1CNN=N1 276
ΔH = 696 - 714 = -18 kJ/mol

C=C(C)N1CCN=N1 + Cl -> C=C(C)Cl + C1CNN=N1
Broken: C-N in C=C(C)N1CCN=N1 386, Cl-H in Cl 431
Formed: C-Cl in C=C(C)Cl 393, N-H in C1CNN=N1 385
ΔH = 817 - 778 = 39 kJ/mol

CC#CC1CN=NN1 + ClCl -> CC#CCl + ClC1CN=NN1
Broken: C-C in CC#CC1CN=NN1 479, Cl-Cl in ClCl 242
Formed: C-Cl in CC#CCl 459, C-Cl in ClC1CN=NN1 327
ΔH = 721 - 786 = -65 kJ/mol

CC1CN=NN1 + Cl -> ClCC1CN=NN1 + [H][H]
Broken: C-H in CC1CN=NN1 427, Cl-H in Cl 431
Formed: C-Cl in ClCC1CN=NN1 355, H-H in [H][H] 435
ΔH = 858 - 790 = 68 kJ/mol

CN(C)N1CCN=N1 + [H][H] -> C1CNN=N1 + CNC
Broken: N-N in CN(C)N1CCN=N1 235, H-H in [H][H] 435
Formed: N-H in C1CNN=N1 385, N-H in CNC 393
ΔH = 670 - 778 = -108 kJ/mol

COC(=O)N1CCN=N1 + [H][H] -> O=CN1CCN=N1 + CO
Broken: C-O in COC(=O)N1CCN=N1 413, H-H in [H][H] 435
Formed: C-H in O=CN1CCN=N1 404, O-H in CO 438
ΔH = 848 - 842 = 6 kJ/mol